**Calculated conformers (isolated molecules, atoms numbered as in the SMILES, hydrogens last, from a machine-learned potential, ±0.1 kcal/mol)**

**CNc1cnc2cc(B(O)O)c(S(C)(=O)=O)cc2c1**

conformer	shape	energy above the lowest (kcal/mol)
1	C1-N2-C3-C4 18°; C7-C8-B9-O10 -23°; C8-B9-O10-H26 176°; C8-B9-O11-H27 -3°; C8-C12-S13-C14 -64°; hydrogen bond O11-H···O16 1.77 Å	0.00
2	C1-N2-C3-C4 -168°; C7-C8-B9-O10 -110°; C8-B9-O10-H26 180°; C8-B9-O11-H27 12°; C8-C12-S13-C14 -84°	1.32
3	C1-N2-C3-C4 -168°; C7-C8-B9-O10 -114°; C8-B9-O10-H26 -177°; C8-B9-O11-H27 -177°; C8-C12-S13-C14 -86°	4.86
4	C1-N2-C3-C4 20°; C7-C8-B9-O10 -114°; C8-B9-O10-H26 -178°; C8-B9-O11-H27 -177°; C8-C12-S13-C14 -86°	6.71

**CNc1cnc2cc(C)ccc2c1/C=N/O**

conformer	shape	energy above the lowest (kcal/mol)
1	C1-N2-C3-C4 2°; C12-C13-C14-N15 180°; C14-N15-O16-H29 -179°; hydrogen bond N2-H···N15 1.91 Å	0.00
2	C1-N2-C3-C4 8°; C12-C13-C14-N15 -38°; C14-N15-O16-H29 179°	4.70

**CNc1cnc2cc(C)ccc2c1/C=N\O**

conformer	shape	energy above the lowest (kcal/mol)
1	C1-N2-C3-C4 11°; C12-C13-C14-N15 -131°; C14-N15-O16-H29 176°; hydrogen bond N2-H···O16 1.97 Å	0.00
2	C1-N2-C3-C4 129°; C12-C13-C14-N15 -67°; C14-N15-O16-H29 -180°	3.64

**CNc1cnc2cc(P(C)C)ccc2c1C=O**

conformer	shape	energy above the lowest (kcal/mol)
1	C1-N2-C3-C4 1°; C7-C8-P9-C10 10°; C14-C15-C16-O17 -180°; hydrogen bond N2-H···O17 1.85 Å	0.00
2	C1-N2-C3-C4 1°; C7-C8-P9-C10 -125°; C14-C15-C16-O17 180°; hydrogen bond N2-H···O17 1.84 Å	0.12
3	C1-N2-C3-C4 -1°; C7-C8-P9-C10 -54°; C14-C15-C16-O17 180°; hydrogen bond N2-H···O17 1.84 Å	0.33

**CNc1cnc2cc(SCCl)c3c(C(=O)OC)cnnc3c2n1**

conformer	shape	energy above the lowest (kcal/mol)
1	C1-N2-C3-C4 174°; C7-C8-S9-C10 -97°; C8-S9-C10-Cl11 68°; C12-C13-C14-O15 -98°; C13-C14-O16-C17 -178°	0.00
2	C1-N2-C3-C4 -177°; C7-C8-S9-C10 -99°; C8-S9-C10-Cl11 68°; C12-C13-C14-O15 -101°; C13-C14-O16-C17 -178°	0.03
3	C1-N2-C3-C4 -176°; C7-C8-S9-C10 -90°; C8-S9-C10-Cl11 -179°; C12-C13-C14-O15 -81°; C13-C14-O16-C17 -178°	1.69
4	C1-N2-C3-C4 -176°; C7-C8-S9-C10 -72°; C8-S9-C10-Cl11 -67°; C12-C13-C14-O15 -131°; C13-C14-O16-C17 -180°	1.74
5	C1-N2-C3-C4 -178°; C7-C8-S9-C10 72°; C8-S9-C10-Cl11 69°; C12-C13-C14-O15 -63°; C13-C14-O16-C17 179°	2.16

**CNc1cnc2cn[nH]c2c1**

conformer	shape	energy above the lowest (kcal/mol)
1	C1-N2-C3-C4 166°	0.00
2	C1-N2-C3-C4 -20°	1.59